Relaxed molecules, calculated positions (Å). Atoms in the order of the SMILES, hydrogens last

**FCc1ccn[nH]1**

Aromatic bonds: C3:C4, C3:N7, C4:C5, C5:N6, N6:N7

Angles: F1–C2–C3 109°, C2–C3–C4 132°, C2–C3–N7 121°, C4–C3–N7 106°, C3–C4–C5 104°, C4–C5–N6 112°, C5–N6–N7 104°, C3–N7–N6 113°

12
FCc1ccn[nH]1
F 2.139 -1.349 0.104
C 1.675 -0.142 -0.396
C 0.229 -0.001 -0.065
C -0.692 0.989 -0.330
C -1.885 0.522 0.256
N -1.722 -0.661 0.837
N -0.427 -0.954 0.626
H 2.266 0.653 0.057
H 1.840 -0.144 -1.472
H -0.530 1.907 -0.865
H -2.851 0.994 0.277
H -0.042 -1.813 0.971

**C#CC(=S)CCCO**

Double bond: C3=S4
Triple bond: C1#C2

Angles: C1–C2–C3 178°, C2–C3–S4 121°, C2–C3–C5 116°, S4–C3–C5 123°, C3–C5–C6 112°, C5–C6–C7 113°, C6–C7–O8 113°

16
C#CC(=S)CCCO
C 2.932 1.053 -0.814
C 2.101 0.617 -0.051
C 1.089 0.132 0.827
S 1.377 -1.143 1.805
C -0.245 0.819 0.742
C -1.019 0.394 -0.514
C -1.244 -1.108 -0.591
O -1.880 -1.623 0.565
H 3.680 1.415 -1.475
H -0.821 0.569 1.630
H -0.086 1.898 0.718
H -1.983 0.903 -0.495
H -0.487 0.722 -1.410
H -0.296 -1.623 -0.770
H -1.900 -1.335 -1.429
H -1.218 -1.691 1.260